Computed electron affinities of radicals (isolated molecules, 298.15 K, ±0.02 eV)

radical: anion; electron affinity (eV)
[NH]c1onnc1CN: [NH-]c1onnc1CN; 2.575
[CH2]S(=O)(=O)C12CCCCCC1CC(P(C)C)CC2: [CH2-]S(=O)(=O)C12CCCCCC1CC(P(C)C)CC2; 2.367
[NH]Cc1cncc(F)c1: [NH-]Cc1cncc(F)c1; 1.317